Relaxed molecules, calculated positions (Å). Atoms in the order of the SMILES, hydrogens last

C=CCOCOCCC(=O)O

Bonds of each atom but hydrogen, with their lengths:
C1: C2 1.331, H12 1.083, H13 1.080
C2: C1 1.331, C3 1.496, H14 1.083
C3: C2 1.496, O4 1.427, H15 1.092, H16 1.088
O4: C3 1.427, C5 1.400
C5: O4 1.400, O6 1.397, H17 1.089, H18 1.092
O6: C5 1.397, C7 1.419
C7: O6 1.419, C8 1.509, H19 1.093, H20 1.091
C8: C7 1.509, C9 1.505, H21 1.092, H22 1.087
C9: C8 1.505, O10 1.202, O11 1.348
O10: C9 1.202
O11: C9 1.348, H23 0.966

Double bonds: C1=C2, C9=O10

Angles: C1–C2–C3 123°, C2–C3–O4 112°, C3–O4–C5 113°, O4–C5–O6 113°, C5–O6–C7 113°, O6–C7–C8 107°, C7–C8–C9 111°, C8–C9–O10 125°, C8–C9–O11 112°, O10–C9–O11 123°

Positions:
C1 -1.485 -1.502 -3.095
C2 -1.792 -0.247 -2.774
C3 -1.958 0.226 -1.365
O4 -1.073 1.303 -1.059
C5 0.258 0.892 -0.915
O6 0.460 0.095 0.215
C7 0.240 0.792 1.431
C8 0.782 -0.074 2.541
C9 2.284 -0.159 2.488
O10 3.017 0.701 2.078
O11 2.740 -1.321 2.998
H12 -1.331 -2.251 -2.328
H13 -1.388 -1.817 -4.124
H14 -1.931 0.498 -3.548
H15 -1.804 -0.599 -0.666
H16 -2.956 0.631 -1.212
H17 0.582 0.287 -1.761
H18 0.840 1.813 -0.845
H19 0.764 1.751 1.407
H20 -0.825 0.978 1.576
H21 0.519 0.353 3.511
H22 0.358 -1.074 2.494
H23 3.704 -1.275 2.956

O=C(O)C/N=C\C=C/c1ccc([N+](=O)[O-])cc1

Bonds of each atom but hydrogen, with their lengths:
O1: C2 1.198
C2: O1 1.198, O3 1.334, C4 1.524
O3: C2 1.334, H18 0.975
C4: C2 1.524, N5 1.452, H19 1.093, H20 1.091
N5: C4 1.452, C6 1.279
C6: N5 1.279, C7 1.459, H21 1.086
C7: C6 1.459, C8 1.346, H22 1.082
C8: C7 1.346, C9 1.470, H23 1.084
C9: C8 1.470, C10 1.399, C17 1.400
C10: C9 1.399, C11 1.387, H24 1.081
C11: C10 1.387, C12 1.386, H25 1.078
C12: C11 1.386, N13 1.469, C16 1.387
N13: C12 1.469, O14 1.222, O15 1.221
O14: N13 1.222
O15: N13 1.221
C16: C12 1.387, C17 1.385, H26 1.078
C17: C9 1.400, C16 1.385, H27 1.081

Double bonds: O1=C2, N5=C6, C7=C8, N13=O14
Aromatic bonds: C9:C10, C9:C17, C10:C11, C11:C12, C12:C16, C16:C17

Angles: O1–C2–O3 123°, O1–C2–C4 122°, O3–C2–C4 115°, C2–C4–N5 110°, C4–N5–C6 120°, N5–C6–C7 126°, C6–C7–C8 125°, C7–C8–C9 127°, C8–C9–C10 122°, C8–C9–C17 119°, C10–C9–C17 119°, C9–C10–C11 121°, C10–C11–C12 119°, C11–C12–N13 119°, C11–C12–C16 122°, N13–C12–C16 119°, C12–N13–O14 117°, C12–N13–O15 118°, O14–N13–O15 125°, C12–C16–C17 118°, C9–C17–C16 121°

Positions:
O1 -2.533 5.449 -1.569
C2 -2.616 4.282 -1.309
O3 -3.762 3.689 -0.971
C4 -1.405 3.358 -1.344
N5 -1.781 2.012 -0.950
C6 -0.881 1.114 -0.815
C7 0.546 1.269 -1.079
C8 1.491 0.379 -0.725
C9 1.304 -0.836 0.081
C10 0.466 -0.866 1.201
C11 0.305 -2.032 1.935
C12 1.000 -3.164 1.541
N13 0.833 -4.403 2.312
O14 1.471 -5.381 1.953
O15 0.067 -4.377 3.263
C16 1.861 -3.165 0.454
C17 2.015 -1.991 -0.265
H18 -3.544 2.751 -0.816
H19 -1.018 3.381 -2.366
H20 -0.645 3.790 -0.692
H21 -1.226 0.130 -0.510
H22 0.854 2.134 -1.651
H23 2.502 0.551 -1.077
H24 -0.041 0.034 1.518
H25 -0.335 -2.073 2.802
H26 2.391 -4.067 0.193
H27 2.683 -1.968 -1.114

CC#CC1=C[C@H](CO)C1

Bonds of each atom but hydrogen, with their lengths:
C1: C2 1.457, H10 1.089, H11 1.088, H12 1.088
C2: C1 1.457, C3 1.211
C3: C2 1.211, C4 1.415
C4: C3 1.415, C5 1.348, C9 1.519
C5: C4 1.348, C6 1.516, H13 1.082
C6: C5 1.516, C7 1.517, C9 1.562, H14 1.094
C7: C6 1.517, O8 1.416, H15 1.096, H16 1.090
O8: C7 1.416, H17 0.961
C9: C4 1.519, C6 1.562, H18 1.088, H19 1.090

Double bond: C4=C5
Triple bond: C2#C3

Angles: C1–C2–C3 180°, C2–C3–C4 178°, C3–C4–C5 135°, C3–C4–C9 131°, C5–C4–C9 94°, C4–C5–C6 94°, C5–C6–C7 116°, C5–C6–C9 86°, C7–C6–C9 116°, C6–C7–O8 113°, C4–C9–C6 86°

Positions:
C1 0.723 3.485 2.279
C2 0.392 2.247 1.585
C3 0.117 1.214 1.017
C4 -0.234 0.034 0.320
C5 -0.013 -1.281 0.517
C6 -0.795 -1.707 -0.710
C7 -0.011 -2.414 -1.799
O8 1.142 -1.698 -2.204
C9 -1.065 -0.185 -0.933
H10 1.183 3.275 3.243
H11 1.418 4.082 1.692
H12 -0.174 4.077 2.451
H13 0.519 -1.831 1.282
H14 -1.698 -2.283 -0.489
H15 0.261 -3.418 -1.455
H16 -0.626 -2.521 -2.692
H17 1.600 -1.408 -1.411
H18 -2.107 0.116 -0.846
H19 -0.631 0.217 -1.848